Distorted molecules: calculated positions (bohr) and forces (hartree/bohr, ±0.00018); atoms in the order of the SMILES, hydrogens last

N#Cc1ccc(C2CCC2)[nH]1

Energy above the relaxed shape: 0.0128 hartree

21
positions, forces
N -4.837 -5.034 5.925 -0.0358 -0.0313 0.0867
C -4.076 -4.374 4.064 0.0418 0.0379 -0.0997
C -3.074 -3.462 1.716 0.0104 -0.0051 -0.0262
C -3.303 -4.342 -0.788 -0.0183 -0.0024 0.0230
C -1.859 -2.726 -2.345 -0.0090 -0.0187 0.0002
C -0.671 -0.995 -0.855 0.0000 0.0051 0.0197
C 1.071 1.070 -1.440 0.0035 0.0016 -0.0373
C 3.668 1.335 -0.159 0.0125 -0.0168 0.0035
C 3.335 4.212 -0.300 0.0369 0.0148 -0.0117
C 0.556 3.802 -0.684 -0.0256 0.0083 0.0368
N -1.391 -1.458 1.570 -0.0080 0.0001 0.0330
H -4.553 -5.898 -1.331 0.0093 0.0085 0.0004
H -1.709 -2.933 -4.335 0.0030 0.0024 -0.0106
H 1.299 1.027 -3.529 0.0037 0.0001 0.0115
H 5.273 0.389 -1.136 -0.0100 0.0094 0.0094
H 3.583 0.690 1.813 0.0011 -0.0003 -0.0049
H 4.235 4.927 -2.049 -0.0039 -0.0021 0.0084
H 4.050 5.366 1.293 -0.0081 -0.0069 -0.0086
H -0.326 3.836 1.225 -0.0003 -0.0011 -0.0107
H -0.516 5.079 -1.855 -0.0023 -0.0002 -0.0076
H -0.841 -0.512 3.161 -0.0011 -0.0032 -0.0154

COC(=O)[C@H]1C[C@H]1/C=C/CCO

Energy above the relaxed shape: 0.3047 hartree

26
positions, forces
C -4.856 -1.705 3.363 -0.1066 0.0400 -0.0174
O -4.239 0.961 2.789 0.0579 -0.0315 0.0159
C -1.597 1.029 2.832 0.0128 0.0170 -0.0379
O -0.311 -0.929 2.831 -0.0217 0.0558 0.0097
C -0.607 4.077 1.973 -0.0236 -0.1685 -0.0077
C 1.872 4.665 1.901 0.1436 -0.0300 -0.0082
C 0.480 4.003 -0.660 0.0439 -0.0241 0.1005
C 1.022 1.836 -2.138 -0.2009 0.0715 -0.0689
C 2.282 -0.104 -2.351 0.1546 0.0291 0.0773
C 2.475 -2.062 -4.072 -0.1120 -0.0260 0.0563
C 1.759 -4.304 -2.411 0.2863 -0.0845 -0.1315
O 0.001 -4.680 -1.006 -0.1509 -0.0180 0.0776
H -4.242 -2.251 5.138 0.0174 -0.0063 0.0324
H -7.146 -1.573 3.460 0.0562 -0.0083 -0.0039
H -4.323 -3.013 1.947 0.0077 -0.0057 -0.0155
H -1.896 5.088 2.686 -0.1028 0.0884 0.0344
H 3.060 6.486 2.486 -0.0369 -0.0442 -0.0168
H 2.873 2.701 2.047 0.0029 0.0447 0.0157
H 0.117 5.604 -1.428 -0.0306 0.0944 -0.0695
H -0.929 1.644 -3.407 0.0392 0.0090 0.0135
H 3.879 0.550 -0.937 -0.0024 -0.0449 -0.0214
H 4.129 -2.196 -4.903 0.0777 -0.0171 -0.0406
H 0.868 -1.979 -5.211 -0.0209 0.0114 -0.0402
H 4.012 -4.574 -1.196 -0.0502 0.0066 -0.0205
H 2.194 -5.941 -3.789 -0.0203 0.0118 0.0207
H 0.054 -3.266 0.031 -0.0205 0.0295 0.0459

COC/C=C\[C@H](O)OC(F)(F)F

Energy above the relaxed shape: 0.2542 hartree

21
positions, forces
C 3.593 -2.330 0.077 0.0718 0.1114 -0.1052
O 3.582 0.564 0.535 0.0032 -0.0694 -0.0040
C 3.417 2.030 -1.933 0.1023 -0.0385 0.1016
C 0.945 1.812 -2.636 0.1861 0.0424 -0.2309
C -1.239 1.651 -2.210 -0.2578 -0.1023 0.0973
C -2.095 0.945 0.517 -0.0826 0.1285 0.0223
O -0.838 2.125 2.450 0.1140 -0.0206 -0.0061
O -2.713 -1.432 1.181 -0.0119 -0.0210 -0.0406
C -4.908 -1.932 2.488 0.2153 -0.0563 0.1006
F -4.413 -0.931 5.012 -0.0423 -0.0111 -0.0522
F -6.923 -1.499 1.582 -0.1007 0.0258 -0.0341
F -4.277 -4.459 2.799 -0.0541 0.0036 0.0088
H 2.157 -3.069 -0.993 -0.0461 -0.0103 -0.0138
H 4.169 -3.197 1.568 0.0169 -0.0498 0.1051
H 5.396 -2.525 -1.201 -0.0315 0.0016 0.0161
H 3.763 3.635 -0.767 0.0085 0.0383 -0.0203
H 5.282 1.394 -3.065 -0.0567 0.0166 0.0137
H 1.241 2.051 -4.943 -0.0127 -0.0028 0.0402
H -2.830 1.011 -3.520 0.0281 0.0258 0.0093
H -3.925 2.271 0.806 0.0188 -0.0326 -0.0211
H 1.210 1.507 2.156 -0.0687 0.0208 0.0131

COCc1cccnc1C(=O)O

Energy above the relaxed shape: 0.0112 hartree

21
positions, forces
C 5.321 3.003 -2.385 -0.0001 -0.0001 0.0000
O 3.496 1.076 -2.142 0.0000 -0.0004 -0.0002
C 1.709 1.694 -0.269 -0.0002 -0.0001 0.0000
C -0.200 -0.404 -0.094 0.0014 0.0003 -0.0011
C -0.009 -2.517 -1.656 -0.0049 -0.0003 0.0041
C -1.784 -4.437 -1.476 -0.0293 -0.0132 0.0150
C -3.845 -4.324 0.283 0.0991 0.1011 -0.0136
N -3.948 -2.208 1.774 -0.0128 -0.0269 -0.0076
C -2.229 -0.362 1.595 -0.0030 -0.0086 -0.0034
C -2.676 1.795 3.391 -0.0016 -0.0009 0.0008
O -1.332 3.625 3.514 0.0003 0.0002 -0.0002
O -4.708 1.498 4.847 0.0006 0.0012 0.0003
H 6.637 2.415 -3.844 0.0001 0.0000 -0.0001
H 4.440 4.789 -2.935 0.0000 0.0003 -0.0001
H 6.342 3.286 -0.612 0.0001 0.0000 0.0001
H 0.763 3.477 -0.720 0.0000 -0.0001 0.0001
H 2.632 1.968 1.561 0.0000 0.0000 0.0001
H 1.532 -2.623 -2.986 -0.0007 -0.0008 0.0000
H -1.665 -6.089 -2.668 0.0027 0.0001 -0.0022
H -5.153 -5.661 0.469 -0.0521 -0.0509 0.0088
H -5.436 -0.124 4.363 0.0004 -0.0009 -0.0009

O=C(CCCO)SC[SiH3]

Energy above the relaxed shape: 0.0068 hartree

21
positions, forces
O -1.697 -0.358 -2.227 0.0052 -0.0042 0.0051
C 0.389 -1.136 -1.611 -0.0120 0.0132 -0.0139
C 0.829 -3.537 -0.272 -0.0304 -0.0072 0.0228
C 0.278 -3.258 2.600 0.0226 -0.0094 0.0104
C -2.225 -2.011 3.196 -0.0054 -0.0105 0.0140
O -4.272 -3.208 1.900 0.0083 0.0218 -0.0244
S 3.151 0.527 -2.255 0.0124 0.0059 -0.0007
C 1.848 3.399 -3.576 -0.0066 -0.0113 -0.0043
Si 0.924 5.565 -0.982 -0.0170 0.0032 0.0129
H 2.663 -4.235 -0.532 0.0290 -0.0068 -0.0042
H -0.472 -4.924 -1.038 -0.0035 -0.0010 -0.0018
H 0.303 -5.164 3.489 0.0000 0.0101 -0.0100
H 1.889 -2.209 3.516 -0.0168 -0.0055 -0.0083
H -2.644 -2.284 5.228 0.0039 0.0052 -0.0102
H -2.070 0.004 2.809 -0.0073 0.0018 -0.0015
H -4.247 -2.442 0.186 -0.0021 -0.0125 0.0224
H 0.222 2.758 -4.709 0.0062 0.0074 0.0020
H 3.290 4.259 -4.756 0.0009 -0.0024 -0.0034
H -0.420 7.814 -1.976 0.0022 -0.0016 -0.0007
H 3.174 6.398 0.408 0.0031 0.0000 0.0002
H -0.833 4.242 0.820 0.0074 0.0037 -0.0065

CC(C)(C)[C@H](O)/C=C/S(C)(=O)=O

Energy above the relaxed shape: 0.2488 hartree

28
positions, forces
C -3.999 -1.045 -1.900 0.0452 0.0259 0.0107
C -1.340 -1.234 -2.830 -0.0156 0.1593 -0.0994
C -0.899 -1.259 -6.056 -0.2544 -0.0507 0.0946
C -0.004 -3.156 -1.864 0.0572 -0.1085 0.0861
C -0.143 1.640 -2.179 0.0826 -0.1162 0.0171
O 2.661 1.393 -2.742 -0.0457 -0.0320 -0.0158
C -0.035 1.910 0.498 -0.0708 0.0418 0.1041
C 1.867 1.875 2.159 0.1001 0.0169 -0.0260
S 2.052 3.025 5.288 -0.2644 -0.1758 0.0130
C 2.519 -0.031 7.044 -0.0910 0.0124 -0.0064
O -0.957 3.034 5.771 0.0964 0.0315 -0.0071
O 3.667 4.873 5.949 0.0914 0.1003 0.0190
H -4.820 -2.577 -2.573 -0.0556 -0.0678 -0.0317
H -4.212 -1.027 0.080 0.0090 -0.0079 0.0281
H -4.844 0.640 -2.392 -0.0230 0.0336 -0.0245
H -2.365 0.155 -6.519 0.0259 0.0069 -0.0149
H -2.359 -3.096 -6.289 0.0618 0.0334 -0.0132
H 0.862 -1.060 -6.233 0.1365 0.0064 -0.0331
H -0.005 -2.918 0.162 -0.0025 -0.0054 0.0182
H 1.976 -3.424 -2.138 0.0144 0.0083 -0.0212
H -0.846 -5.042 -2.115 -0.0029 0.0064 -0.0058
H -0.914 3.038 -3.252 -0.0281 0.0374 -0.0258
H 3.033 3.066 -3.023 0.0240 0.0444 -0.0100
H -1.839 2.370 1.789 0.0297 -0.0084 -0.0376
H 3.971 1.721 1.590 -0.0363 -0.0049 -0.0030
H 0.724 -1.371 6.449 0.0548 0.0374 0.0105
H 2.457 0.184 9.095 -0.0037 0.0118 -0.0045
H 4.249 -0.629 6.576 0.0649 -0.0362 -0.0214